**Geometry (calculated, gas phase, Å, at the energy minimum)**

25
C8H13BO3
H 2.110 -1.351 -1.757
O -2.913 1.292 -1.333
C 0.688 0.713 -0.453
H -0.978 -0.606 2.957
C 1.731 0.375 0.571
H 2.547 1.100 0.491
C -0.640 0.782 -0.254
O 2.321 -1.848 1.198
C -1.002 -0.704 1.882
H -1.504 1.420 1.646
H 1.338 0.402 1.582
H -2.495 -1.189 0.326
H -0.302 -1.421 1.480
C 2.332 -1.002 0.332
C -2.330 -0.567 1.194
B -1.556 1.201 -1.455
H -3.204 1.024 -0.459
H 3.485 -2.192 -1.012
H 1.049 0.918 -1.456
H -3.203 -0.384 1.802
C -1.287 0.527 1.071
H 3.552 -0.439 -1.348
C 2.919 -1.266 -1.031
H -1.663 1.725 -3.311
O -0.995 1.492 -2.663

Structure: CC(=O)C/C=C(/B(O)O)C1CC1

24
C9H12F2O
H -2.843 2.190 -1.995
H 1.171 -3.805 1.457
C -0.931 -0.383 0.289
H 2.709 -3.293 0.707
O 1.627 -1.333 -0.470
H -0.538 3.135 -2.427
H -0.217 -1.408 2.052
C 0.864 1.296 0.752
C -0.450 0.857 0.168
H 0.129 1.435 -2.435
F 1.198 0.575 1.860
C -0.282 -1.550 0.973
H -0.889 -2.447 0.827
C 1.115 -1.890 0.475
C -1.990 1.554 -1.814
H 2.137 -2.546 2.212
H -1.362 2.809 -0.119
C 1.831 -2.963 1.252
H -2.142 0.512 -2.047
F 0.782 2.594 1.159
H 1.687 1.216 0.044
C -0.621 2.121 -2.069
C -1.108 1.905 -0.655
H -1.877 -0.582 -0.197

Structure: CC(=O)C/C=C(\C(F)F)C1CC1

29
C10H17NO
C 0.992 -0.011 1.725
O -2.332 -0.189 -2.400
C 2.385 0.490 1.418
H -2.276 -1.241 0.255
H -1.584 -2.528 -0.723
H 0.720 -2.508 -1.274
H -2.865 0.910 -0.259
N -0.238 -1.036 -0.181
H 1.775 -1.203 -0.726
H 3.224 -0.087 1.775
H -0.435 1.871 -3.114
H 0.958 -0.913 2.324
H 1.776 1.113 3.462
H 2.527 0.970 0.460
H -1.247 -2.469 1.024
C -1.397 -1.863 0.119
C -1.882 1.271 -0.569
C -0.252 0.955 -2.548
H 0.049 0.174 -3.240
H -2.000 2.331 -0.814
H 1.131 2.170 2.129
H 1.247 -2.453 0.415
C 0.941 -1.840 -0.443
C -0.068 0.075 0.688
C -0.865 1.142 0.529
C -1.539 0.558 -1.870
H 0.536 1.154 -1.826
H -0.806 1.947 1.248
C 1.526 1.208 2.417

Structure: CC(=O)C/C=C(/C1CC1)N(C)C

23
C8H11NO3
O 0.502 0.080 -2.549
H -3.444 2.521 -0.667
H -2.201 0.665 1.488
C -2.834 1.680 -0.378
H -3.097 0.739 -0.836
H 3.621 -2.376 0.240
H 2.352 -3.580 0.120
H 2.014 -0.646 -0.753
N -0.040 1.035 -2.004
C 1.185 -1.046 -0.166
C -0.385 0.933 -0.577
C 1.743 -1.756 1.054
C -2.281 1.633 1.018
H 3.112 -3.262 1.700
H -1.055 2.966 -0.247
C -1.370 1.940 -0.133
H -2.516 2.445 1.688
O -0.315 2.086 -2.564
C 0.196 0.011 0.195
C 2.775 -2.814 0.771
H 0.733 -1.794 -0.821
H -0.077 0.038 1.242
O 1.380 -1.496 2.179

Structure: CC(=O)C/C=C(/C1CC1)[N+](=O)[O-]